# Computed enthalpies of homolysis (isolated molecules, 298.15 K, machine-learned potential, ±2 kJ/mol)

## CN(C)C1CCCCC1C(=O)O

{"bond": "C-O", "radicals_formed": "CN(C)C1CCCCC1[C]=O + hydroxyl radical, [OH]", "enthalpy_of_homolysis_kj_per_mol": 464}
{"bond": "O-H", "radicals_formed": "CN(C)C1CCCCC1C([O])=O + hydrogen atom, [H]", "enthalpy_of_homolysis_kj_per_mol": 434}
{"bond": "C-H", "radicals_formed": "CN(C)C1CC[CH]CC1C(=O)O + hydrogen atom, [H]", "enthalpy_of_homolysis_kj_per_mol": 418}
{"bond": "C-H", "radicals_formed": "CN(C)C1[CH]CCCC1C(=O)O + hydrogen atom, [H]", "enthalpy_of_homolysis_kj_per_mol": 415}
{"bond": "C-H", "radicals_formed": "CN(C)C1C[CH]CCC1C(=O)O + hydrogen atom, [H]", "enthalpy_of_homolysis_kj_per_mol": 414}
{"bond": "C-H", "radicals_formed": "CN(C)C1CCC[CH]C1C(=O)O + hydrogen atom, [H]", "enthalpy_of_homolysis_kj_per_mol": 413}
{"bond": "C-H", "radicals_formed": "[CH2]N(C)C1CCCCC1C(=O)O + hydrogen atom, [H]", "enthalpy_of_homolysis_kj_per_mol": 400}
{"bond": "C-C", "radicals_formed": "CN(C)C1[CH]CCCC1 + O=[C]O", "enthalpy_of_homolysis_kj_per_mol": 393}
{"bond": "C-H", "radicals_formed": "CN(C)[C]1CCCCC1C(=O)O + hydrogen atom, [H]", "enthalpy_of_homolysis_kj_per_mol": 392}
{"bond": "C-H", "radicals_formed": "CN(C)C1CCCC[C]1C(=O)O + hydrogen atom, [H]", "enthalpy_of_homolysis_kj_per_mol": 386}
{"bond": "C-N", "radicals_formed": "C[N]C + O=C(O)C1[CH]CCCC1", "enthalpy_of_homolysis_kj_per_mol": 336}
{"bond": "C-N", "radicals_formed": "methyl radical, [CH3] + C[N]C1CCCCC1C(=O)O", "enthalpy_of_homolysis_kj_per_mol": 327}

## CS(=O)(=O)c1cc(Cl)cc([N+](=O)[O-])c1

{"bond": "C-H", "radicals_formed": "CS(=O)(=O)c1cc(Cl)[c]c([N+](=O)[O-])c1 + hydrogen atom, [H]", "enthalpy_of_homolysis_kj_per_mol": 492}
{"bond": "C-H", "radicals_formed": "CS(=O)(=O)c1[c]c([N+](=O)[O-])cc(Cl)c1 + hydrogen atom, [H]", "enthalpy_of_homolysis_kj_per_mol": 492}
{"bond": "C-H", "radicals_formed": "CS(=O)(=O)c1[c]c(Cl)cc([N+](=O)[O-])c1 + hydrogen atom, [H]", "enthalpy_of_homolysis_kj_per_mol": 489}
{"bond": "C-H", "radicals_formed": "[CH2]S(=O)(=O)c1cc(Cl)cc([N+](=O)[O-])c1 + hydrogen atom, [H]", "enthalpy_of_homolysis_kj_per_mol": 437}
{"bond": "C-Cl", "radicals_formed": "CS(=O)(=O)c1c[c]cc([N+](=O)[O-])c1 + chlorine atom, [Cl]", "enthalpy_of_homolysis_kj_per_mol": 401}
{"bond": "C-S", "radicals_formed": "C[S](=O)=O + O=[N+]([O-])c1c[c]cc(Cl)c1", "enthalpy_of_homolysis_kj_per_mol": 338}
{"bond": "C-S", "radicals_formed": "methyl radical, [CH3] + O=[N+]([O-])c1cc(Cl)cc([S](=O)=O)c1", "enthalpy_of_homolysis_kj_per_mol": 305}
{"bond": "C-N", "radicals_formed": "CS(=O)(=O)c1c[c]cc(Cl)c1 + O=[N+][O-]", "enthalpy_of_homolysis_kj_per_mol": 295}

## O=C(CC1CC1)OCS

{"bond": "C-H", "radicals_formed": "O=C(CC1[CH]C1)OCS + hydrogen atom, [H]", "enthalpy_of_homolysis_kj_per_mol": 456}
{"bond": "C-H", "radicals_formed": "O=C(C[C]1CC1)OCS + hydrogen atom, [H]", "enthalpy_of_homolysis_kj_per_mol": 446}
{"bond": "C-O", "radicals_formed": "O=[C]CC1CC1 + [O]CS", "enthalpy_of_homolysis_kj_per_mol": 416}
{"bond": "C-H", "radicals_formed": "O=C(CC1CC1)O[CH]S + hydrogen atom, [H]", "enthalpy_of_homolysis_kj_per_mol": 405}
{"bond": "C-C", "radicals_formed": "[CH2]C(=O)OCS + [CH]1CC1", "enthalpy_of_homolysis_kj_per_mol": 396}
{"bond": "C-C", "radicals_formed": "O=[C]OCS + [CH2]C1CC1", "enthalpy_of_homolysis_kj_per_mol": 383}
{"bond": "C-H", "radicals_formed": "O=C([CH]C1CC1)OCS + hydrogen atom, [H]", "enthalpy_of_homolysis_kj_per_mol": 377}
{"bond": "S-H", "radicals_formed": "O=C(CC1CC1)OC[S] + hydrogen atom, [H]", "enthalpy_of_homolysis_kj_per_mol": 367}
{"bond": "C-O", "radicals_formed": "[O]C(=O)CC1CC1 + [CH2]S", "enthalpy_of_homolysis_kj_per_mol": 348}
{"bond": "C-S", "radicals_formed": "[CH2]OC(=O)CC1CC1 + sulfanyl radical, [SH]", "enthalpy_of_homolysis_kj_per_mol": 312}